**Conformers of COC(=O)n1cnc(N(C)[C@]23CCCCC[C@H]2SCCCC3)n1, computed (gas phase, atoms numbered as in the SMILES, hydrogens last, ±0.4 kJ/mol)**

| conformer | shape | energy above the lowest (kJ/mol) |
| --- | --- | --- |
| 1 | C1-O2-C3-O4 0°; O2-C3-N5-C6 180°; N7-C8-N9-C10 -177°; C8-N9-C11-C12 -174° | 0.00 |
| 2 | C1-O2-C3-O4 0°; O2-C3-N5-C6 -177°; N7-C8-N9-C10 -23°; C8-N9-C11-C12 106° | 0.60 |
| 3 | C1-O2-C3-O4 1°; O2-C3-N5-C6 -179°; N7-C8-N9-C10 -16°; C8-N9-C11-C12 -53° | 5.43 |
| 4 | C1-O2-C3-O4 0°; O2-C3-N5-C6 3°; N7-C8-N9-C10 -35°; C8-N9-C11-C12 -50° | 6.83 |
| 5 | C1-O2-C3-O4 0°; O2-C3-N5-C6 -180°; N7-C8-N9-C10 17°; C8-N9-C11-C12 -67° | 7.14 |